**Reaction enthalpies from bond strengths, computed (isolated molecules, 298.15 K, bond dissociation enthalpies in kcal/mol, ±0.5 kcal/mol)**

CCNC(=O)OCC#N + ammonia, N -> N#CCN + CCNC(=O)O; broken C-O in CCNC(=O)OCC#N 77.1, N-H in ammonia, N 107.2; formed C-N in N#CCN 77.8, O-H in CCNC(=O)O 110.1; ΔH 184.3 - 187.9 = -3.6 kcal/mol